Conformers, computed (gas phase, atoms numbered as in the SMILES, hydrogens last, ±0.4 kJ/mol):

C=C[C@H]1CC[C@@H]1CC#N

conformer	shape	ΔE (kJ/mol)
1	C1-C2-C3-C4 131°; C5-C6-C7-C8 -52°	0.00
2	C1-C2-C3-C4 131°; C5-C6-C7-C8 70°	2.32
3	C1-C2-C3-C4 129°; C5-C6-C7-C8 -172°	4.93
4	C1-C2-C3-C4 -53°; C5-C6-C7-C8 -53°	8.27

C=C[C@H]1CC[C@@H]1F

conformer	shape	ΔE (kJ/mol)
1	C1-C2-C3-C4 9°	0.00
2	C1-C2-C3-C4 129°	0.08
3	C1-C2-C3-C4 9°	12.02
4	C1-C2-C3-C4 134°	12.25

C=C[C@H]1CC[C@H]1N(C)C

conformer	shape	ΔE (kJ/mol)
1	C1-C2-C3-C4 128°; C5-C6-N7-C8 -64°	0.00
2	C1-C2-C3-C4 19°; C5-C6-N7-C8 -59°	5.88
3	C1-C2-C3-C4 135°; C5-C6-N7-C8 180°	14.23

C=C[C@H]1CC[C@@H]1N(C)C

conformer	shape	ΔE (kJ/mol)
1	C1-C2-C3-C4 124°; C5-C6-N7-C8 65°	0.00
2	C1-C2-C3-C4 -110°; C5-C6-N7-C8 67°	3.48
3	C1-C2-C3-C4 -52°; C5-C6-N7-C8 -171°	7.18
4	C1-C2-C3-C4 128°; C5-C6-N7-C8 -63°	7.63
5	C1-C2-C3-C4 2°; C5-C6-N7-C8 173°	9.31

C=C[C@H]1CC[C@H]1NC(C)=O

conformer	shape	ΔE (kJ/mol)
1	C1-C2-C3-C4 144°; C5-C6-N7-C8 -88°; C6-N7-C8-C9 179°	0.00
2	C1-C2-C3-C4 3°; C5-C6-N7-C8 -169°; C6-N7-C8-C9 -173°	0.64
3	C1-C2-C3-C4 2°; C5-C6-N7-C8 -136°; C6-N7-C8-C9 179°	0.81
4	C1-C2-C3-C4 1°; C5-C6-N7-C8 -136°; C6-N7-C8-C9 178°	1.39

C=C[C@H]1CC[C@H]1OC(F)(F)F

conformer	shape	ΔE (kJ/mol)
1	C1-C2-C3-C4 134°; C5-C6-O7-C8 -166°; C6-O7-C8-F9 66°	0.00
2	C1-C2-C3-C4 12°; C5-C6-O7-C8 -164°; C6-O7-C8-F9 64°	1.48
3	C1-C2-C3-C4 130°; C5-C6-O7-C8 -82°; C6-O7-C8-F9 58°	1.85
4	C1-C2-C3-C4 124°; C5-C6-O7-C8 -153°; C6-O7-C8-F9 66°	6.57